## Geometry, computed (isolated molecules, Å, at the energy minimum)

### OB(O)CC=C=CC1CCC1, C8H13BO2

24
OB(O)CC=C=CC1CCC1 C8H13BO2
O 2.8500 -3.2578 -0.4635
B 1.7605 -2.4570 -0.6156
O 0.6871 -2.6535 0.2031
C 1.7936 -1.3160 -1.7107
C 0.4232 -0.7981 -2.0578
C -0.0961 0.3153 -1.6000
C -0.6115 1.4278 -1.1390
C -1.3542 1.5364 0.1558
C -1.3195 0.3735 1.1664
C -1.3155 1.4245 2.2980
C -0.7874 2.4509 1.2724
H 2.7287 -3.8895 0.2487
H -0.0214 -2.0338 0.0097
H 2.3019 -1.6839 -2.6034
H 2.4079 -0.5005 -1.3206
H -0.1949 -1.4202 -2.6986
H -0.4995 2.3362 -1.7239
H -2.3908 1.8234 -0.0386
H -0.3557 -0.1349 1.1197
H -2.1222 -0.3603 1.1379
H -2.3288 1.6681 2.6129
H -0.7069 1.2229 3.1754
H 0.3019 2.4519 1.2432
H -1.1503 3.4746 1.3285

Rotational constants (GHz): 1.896, 0.535, 0.456

### O=C(O)[C@@H]1C[C@@H]1B(O)O, C4H7BO4

16
O=C(O)[C@@H]1C[C@@H]1B(O)O C4H7BO4
O -1.5360 1.2706 -0.4462
C -1.6109 0.3838 0.3785
O -2.7960 -0.0676 0.8143
C -0.4858 -0.2981 1.0385
C 0.7715 0.4876 1.2774
C 0.8031 -0.6388 0.2837
B 1.1129 -0.3763 -1.2324
O 2.0351 -1.2167 -1.7870
O 0.5961 0.6184 -1.9916
H -3.4706 0.4362 0.3406
H -0.7863 -1.0060 1.7936
H 0.7798 1.4927 0.8813
H 1.2573 0.3530 2.2308
H 1.2454 -1.5492 0.6657
H 2.2014 -0.9850 -2.7035
H -0.1170 1.0953 -1.5437

Rotational constants (GHz): 2.903, 1.102, 0.945

### C(=C/[C@@]12CCCN[C@@]13CC[C@@H]3CCC2)/c1ccccc1, C19H25N

45
C(=C/[C@@]12CCCN[C@@]13CC[C@@H]3CCC2)/c1ccccc1 C19H25N
C 1.2778 1.9125 -0.6536
C 0.0347 1.4209 -0.7437
C -0.6806 0.3484 0.0432
C -1.4366 1.0501 1.1906
C -2.4213 0.1381 1.9155
C -3.3069 -0.5875 0.9102
N -2.5501 -1.3035 -0.1118
C -1.6707 -0.4099 -0.8734
C -2.5659 0.1549 -2.0172
C -2.2055 -1.1281 -2.8257
C -0.9299 -1.1903 -1.9630
C -0.0999 -2.3327 -1.4322
C 0.9040 -1.6724 -0.4692
C 0.2584 -0.7600 0.5892
C 2.3650 1.5384 0.2817
C 3.4935 0.8619 -0.1863
C 4.5238 0.5138 0.6798
C 4.4501 0.8556 2.0261
C 3.3445 1.5552 2.4975
C 2.3118 1.8964 1.6304
H 1.5367 2.6982 -1.3572
H -0.5892 1.9009 -1.4907
H -0.7126 1.4721 1.8910
H -1.9884 1.8936 0.7625
H -1.8873 -0.5944 2.5247
H -3.0346 0.7283 2.5999
H -3.9491 0.1380 0.4038
H -3.9637 -1.2991 1.4111
H -2.0110 -2.0345 0.3327
H -3.6127 0.3248 -1.7761
H -2.1500 1.0404 -2.4942
H -2.9008 -1.9322 -2.6056
H -2.0735 -1.0225 -3.9003
H -0.2333 -0.4735 -2.4124
H -0.7188 -3.0705 -0.9147
H 0.4334 -2.8646 -2.2219
H 1.6033 -1.0801 -1.0645
H 1.4982 -2.4292 0.0461
H -0.3138 -1.3851 1.2772
H 1.0437 -0.3094 1.1935
H 3.5541 0.5947 -1.2333
H 5.3827 -0.0241 0.3036
H 5.2509 0.5858 2.6997
H 3.2853 1.8363 3.5398
H 1.4543 2.4442 1.9974

Rotational constants (GHz): 0.673, 0.240, 0.215

### CCNCS, C3H9NS

14
CCNCS C3H9NS
C -2.0316 0.1286 -0.1642
C -0.5939 -0.3492 -0.1983
N 0.3170 0.7798 -0.0861
C 1.7059 0.4356 -0.1485
S 2.3935 -0.6044 1.2118
H -2.2462 0.6348 0.7777
H -2.7191 -0.7107 -0.2545
H -2.2215 0.8275 -0.9763
H -0.3856 -0.8438 -1.1496
H -0.4306 -1.0899 0.5949
H 0.1261 1.2890 0.7679
H 2.3079 1.3401 -0.1062
H 1.9128 -0.0693 -1.0889
H 1.8653 -1.7682 0.8203

Rotational constants (GHz): 10.198, 1.730, 1.587